**Computed enthalpies of homolysis (gas phase, 298.15 K, some bonds left out, from a machine-learned potential, ±0.6 kcal/mol)**

C#CC(Cl)CCC=O:

| bond | radicals formed | enthalpy of homolysis (kcal/mol) |
| --- | --- | --- |
| C-C | [C]#C + O=CCC[CH]Cl | 119.8 |
| C-Cl | C#C[CH]CCC=O + [Cl] (chlorine atom) | 71.4 |
| C-C | C#C[CH]Cl + [CH2]CC=O | 78.4 |
| C-C | C#CC([CH2])Cl + [CH2]C=O | 84.2 |
| C-C | C#CC(Cl)C[CH2] + [CH]=O (formyl radical) | 84.5 |
| C-H | [C]#CC(Cl)CCC=O + [H] (hydrogen atom) | 133.7 |
| C-H | C#C[C](Cl)CCC=O + [H] (hydrogen atom) | 86.8 |
| C-H | C#CC(Cl)[CH]CC=O + [H] (hydrogen atom) | 99.5 |
| C-H | C#CC(Cl)C[CH]C=O + [H] (hydrogen atom) | 92.0 |
| C-H | C#CC(Cl)CC[C]=O + [H] (hydrogen atom) | 90.0 |

CC(=O)OC(C)NC(=O)c1ccccc1:

| bond | radicals formed | enthalpy of homolysis (kcal/mol) |
| --- | --- | --- |
| C-C | [CH3] (methyl radical) + CC(NC(=O)c1ccccc1)O[C]=O | 93.8 |
| C-O | C[C]=O (acetyl radical) + CC([O])NC(=O)c1ccccc1 | 99.4 |
| C-O | CC([O])=O + C[CH]NC(=O)c1ccccc1 | 86.0 |
| C-C | CC(=O)O[CH]NC(=O)c1ccccc1 + [CH3] (methyl radical) | 88.7 |
| C-N | C[CH]OC(C)=O + [NH]C(=O)c1ccccc1 | 96.5 |
| C-N | CC(=O)OC(C)[NH] + O=[C]c1ccccc1 | 96.6 |
| C-C | CC(=O)OC(C)N[C]=O + [c]1ccccc1 (phenyl radical) | 102.0 |
| C-H | [CH2]C(=O)OC(C)NC(=O)c1ccccc1 + [H] (hydrogen atom) | 98.7 |
| C-H | C[C](NC(=O)c1ccccc1)OC(C)=O + [H] (hydrogen atom) | 97.1 |
| C-H | [CH2]C(NC(=O)c1ccccc1)OC(C)=O + [H] (hydrogen atom) | 103.7 |
| N-H | CC(=O)OC(C)[N]C(=O)c1ccccc1 + [H] (hydrogen atom) | 108.4 |
| C-H | CC(=O)OC(C)NC(=O)c1[c]cccc1 + [H] (hydrogen atom) | 111.2 |
| C-H | CC(=O)OC(C)NC(=O)c1c[c]ccc1 + [H] (hydrogen atom) | 113.0 |
| C-H | CC(=O)OC(C)NC(=O)c1cc[c]cc1 + [H] (hydrogen atom) | 112.9 |

CN(C)C(Oc1nn[nH]c1[N+](=O)[O-])n1nnc(CO)n1:

| bond | radicals formed | enthalpy of homolysis (kcal/mol) |
| --- | --- | --- |
| C-N | [CH3] (methyl radical) + C[N]C(Oc1nn[nH]c1[N+](=O)[O-])n1nnc(CO)n1 | 84.4 |
| C-N | C[N]C + O=[N+]([O-])c1[nH]nnc1O[CH]n1nnc(CO)n1 | 84.7 |
| C-O | CN(C)[CH]n1nnc(CO)n1 + [O]c1nn[nH]c1[N+](=O)[O-] | 64.0 |
| C-O | CN(C)C([O])n1nnc(CO)n1 + O=[N+]([O-])c1[c]nn[nH]1 | 106.8 |
| C-N | CN(C)[CH]Oc1nn[nH]c1[N+](=O)[O-] + OCC1=N[N]N=N1 | 94.0 |
| C-C | CN(C)C(Oc1nn[nH]c1[N+](=O)[O-])n1n[c]nn1 + [CH2]O | 109.6 |
| C-O | [CH2]c1nnn(C(Oc2nn[nH]c2[N+](=O)[O-])N(C)C)n1 + [OH] (hydroxyl radical) | 84.2 |
| C-H | [CH2]N(C)C(Oc1nn[nH]c1[N+](=O)[O-])n1nnc(CO)n1 + [H] (hydrogen atom) | 95.0 |
| C-H | CN(C)[C](Oc1nn[nH]c1[N+](=O)[O-])n1nnc(CO)n1 + [H] (hydrogen atom) | 96.9 |
| N-H | CN(C)C(OC1=C([N+](=O)[O-])[N]N=N1)n1nnc(CO)n1 + [H] (hydrogen atom) | 101.9 |
| C-H | CN(C)C(Oc1nn[nH]c1[N+](=O)[O-])n1nnc([CH]O)n1 + [H] (hydrogen atom) | 84.1 |
| O-H | CN(C)C(Oc1nn[nH]c1[N+](=O)[O-])n1nnc(C[O])n1 + [H] (hydrogen atom) | 107.0 |